Computed forces (±0.00018 hartree/bohr), one bond to hydrogen stretched or pressed. Atoms in the order of the SMILES, hydrogens last

molecule                              bond    relaxed length (bohr)  length (bohr)  force on H, away from its neighbour (hartree/bohr)  energy above the relaxed shape (hartree)
C=C(C)/C=C(\C)c1ccc([N+](=O)[O-])cc1  C3–H20  2.062                  2.268          -0.0506                                             0.0058